## Conformers of N#CC/C=C\[C@H](C=O)[C@H]1CO1, calculated (gas phase, atoms numbered as in the SMILES, hydrogens last, from a machine-learned potential, ±0.4 kJ/mol)

conformer,shape,energy above the lowest (kJ/mol)
1,C2-C3-C4-C5 97°; C4-C5-C6-C7 -146°; C5-C6-C7-O8 -124°; C5-C6-C9-C10 -146°,0.00
2,C2-C3-C4-C5 -104°; C4-C5-C6-C7 -84°; C5-C6-C7-O8 105°; C5-C6-C9-C10 -29°,0.51
3,C2-C3-C4-C5 -141°; C4-C5-C6-C7 -148°; C5-C6-C7-O8 -126°; C5-C6-C9-C10 -148°,3.58
4,C2-C3-C4-C5 -38°; C4-C5-C6-C7 -48°; C5-C6-C7-O8 -19°; C5-C6-C9-C10 83°,4.46
5,C2-C3-C4-C5 -105°; C4-C5-C6-C7 -118°; C5-C6-C7-O8 -130°; C5-C6-C9-C10 -37°,5.33